# Computed geometry of FC(F)(F)O[C@H]1CCN[C@@H]2CCCC[C@@H]21, C10H16F3NO (gas phase, Å, at the energy minimum)

31
FC(F)(F)O[C@H]1CCN[C@@H]2CCCC[C@@H]21 C10H16F3NO
F -2.28 -2.30 1.59
H -1.41 2.43 0.54
C -0.12 -1.52 0.02
C 0.81 -1.66 -1.16
H 0.61 3.72 1.03
C 1.05 0.30 1.30
C -0.51 0.88 -0.62
H -0.70 2.98 -0.97
H 1.21 -0.67 -3.05
H 1.58 2.70 -0.01
H -1.05 -0.05 1.24
C 0.95 1.74 1.81
H -1.49 0.62 -1.03
H 1.93 0.22 0.66
H 1.86 2.01 2.35
H 1.20 -0.39 2.13
F -3.28 -3.02 -0.18
C -2.09 -2.78 0.34
H 1.36 1.03 -1.44
N 0.43 0.74 -1.73
H 0.75 -2.67 -1.56
H 0.13 1.82 2.52
C 0.48 -0.62 -2.24
C -0.21 -0.09 0.54
O -1.44 -1.93 -0.45
H 0.18 -2.20 0.83
F -1.46 -3.95 0.49
C 0.71 2.70 0.66
C -0.55 2.32 -0.12
H -0.50 -0.85 -2.67
H 1.84 -1.51 -0.82

Rotational constants (GHz): 1.061, 0.380, 0.343